## Computed isomers (isolated molecules, 298.15 K)

### C8H15NO (±0.009 eV)

isomer: relative enthalpy (eV)
C=C[C@@H]1CO[C@@H](N(C)C)C1: 0.000
C=C[C@@H]1CO[C@H](N(C)C)C1: 0.015

### C8H11FO2S (±0.01 eV)

CS(=O)(=O)/C=C/C=C/C=C/CF: 0.000
CS(=O)(=O)/C=C/C=C\C=C\CF: 0.077
CS(=O)(=O)/C=C/C=C/C=C\CF: 0.089
CS(=O)(=O)/C=C/C=C\C=C/CF: 0.164

### C8H9ClO2 (±0.02 eV)

OC[C@@H](Cl)Oc1ccccc1: 0.000
OCCOc1cccc(Cl)c1: 0.123
OCc1cccc(OCCl)c1: 0.173
C=C/C=C(\CC(C)=O)C(=O)Cl: 0.363
COc1cccc(OCCl)c1: 0.433
C=C/C=C(\Cl)C(=O)CC(C)=O: 0.704

### C12H18S (±0.02 eV)

CCc1ccc(C(C)(C)C)cc1S: 0.000
CC(C)(C)c1cccc(CCS)c1: 0.033
CCCC(C)(C)c1cccc(S)c1: 0.115
CC(C)(C)CSCc1ccccc1: 0.118
CSCCc1cccc(C(C)C)c1: 0.158
CC(C)CSCCc1ccccc1: 0.208
CS[C@@H](C)CCCc1ccccc1: 0.238
SCCCCCCc1ccccc1: 0.269
CC(C)[C@@H]1CC[C@@H](c2cccs2)C1: 0.305
C#C[C@@H]1C[C@H]2CCCC[C@@H]2[C@@H](S)C1: 1.405
C=CC[C@@H](C=C)S/C=C\C1CCC1: 2.983
C=C[C@@H](C#CC)S/C=C/C(C)(C)C: 3.017

### C16H25N5O2 (±0.014 eV)

C[C@@H](CN(C(=O)O)c1cncnn1)[C@@]12CCCCC[C@@H]1CCN2: 0.000
C[C@@H](CN(C(=O)O)c1cncnn1)[C@]12CCCCC[C@H]1CCN2: 0.010
C[C@@H](CN(C(=O)O)c1cncnn1)[C@@]12CCCCC[C@H]1CCN2: 0.069
C[C@@H](CN(C(=O)O)c1cncnn1)[C@]12CCCCC[C@@H]1CCN2: 0.122

### C11H11F2N3 (±0.011 eV)

FC(F)[C@@H]1CNC[C@@H]1C#Cc1ncccn1: 0.000
FC(F)[C@@H]1CNC[C@H]1C#Cc1ncccn1: 0.004

### C13H16N2O3 (±0.012 eV)

COc1ccc([C@@H]2C(=O)NC(=O)[C@H]2N(C)C)cc1: 0.000
COc1ccc([C@@H]2C(=O)NC(=O)[C@@H]2N(C)C)cc1: 0.087

### C14H15F3N2O2 (±0.013 eV)

NC(=O)[C@@]1(/C=N/c2cccc(C(F)(F)F)c2)CCCCO1: 0.000
NC(=O)[C@@]1(/C=N\c2cccc(C(F)(F)F)c2)CCCCO1: 0.113